Bond dissociation enthalpy by substituent, computed (isolated molecules, 298.15 K, machine-learned potential, ±0.6 kcal/mol):

substituent	molecule	product	bond dissociation enthalpy (kcal/mol)
cyclopropyl	CC(C)(C)c1c[nH]c2cc(C3CC3)ccc12	CC(C)(C)c1c[nH]c2cc(C3CC3)[c]cc12 + [H]	112.3
H	CC(C)(C)c1c[nH]c2ccccc12	CC(C)(C)c1c[nH]c2cc[c]cc12 + [H]	112.9
hydroxymethyl	CC(C)(C)c1c[nH]c2cc(CO)ccc12	CC(C)(C)c1c[nH]c2cc(CO)[c]cc12 + [H]	113.2
amino	CC(C)(C)c1c[nH]c2cc(N)ccc12	CC(C)(C)c1c[nH]c2cc(N)[c]cc12 + [H]	113.4
hydroxy	CC(C)(C)c1c[nH]c2cc(O)ccc12	CC(C)(C)c1c[nH]c2cc(O)[c]cc12 + [H]	113.4
methoxycarbonyl	COC(=O)c1ccc2c(C(C)(C)C)c[nH]c2c1	COC(=O)c1[c]cc2c(C(C)(C)C)c[nH]c2c1 + [H]	113.9
methylsulfonyl	CC(C)(C)c1c[nH]c2cc(S(C)(=O)=O)ccc12	CC(C)(C)c1c[nH]c2cc(S(C)(=O)=O)[c]cc12 + [H]	114.5
fluoro	CC(C)(C)c1c[nH]c2cc(F)ccc12	CC(C)(C)c1c[nH]c2cc(F)[c]cc12 + [H]	115.3

substituent	molecule	product	bond dissociation enthalpy (kcal/mol)
methyl	CCC(=O)Nc1cccc(SC)c1	CC[C]=O + CSc1cccc([NH])c1	83.4
bromo	CSc1cccc(NC(=O)CBr)c1	CSc1cccc([NH])c1 + O=[C]CBr	84.7
trifluoromethyl	CSc1cccc(NC(=O)CC(F)(F)F)c1	CSc1cccc([NH])c1 + O=[C]CC(F)(F)F	84.9
methoxy	COCC(=O)Nc1cccc(SC)c1	COC[C]=O + CSc1cccc([NH])c1	86.8
carbamoyl	CSc1cccc(NC(=O)CC(N)=O)c1	CSc1cccc([NH])c1 + NC(=O)C[C]=O	87.0
fluoro	CSc1cccc(NC(=O)CF)c1	CSc1cccc([NH])c1 + O=[C]CF	87.4
cyano	CSc1cccc(NC(=O)CC#N)c1	CSc1cccc([NH])c1 + N#CC[C]=O	87.5
methylsulfonyl	CSc1cccc(NC(=O)CS(C)(=O)=O)c1	CSc1cccc([NH])c1 + CS(=O)(=O)C[C]=O	89.0

substituent	molecule	product	bond dissociation enthalpy (kcal/mol)
aminomethyl	NCc1cnc(F)cn1	NCc1[c]nc(F)cn1 + [H]	108.0
chloro	Fc1cnc(Cl)cn1	Fc1cnc(Cl)[c]n1 + [H]	110.1
bromo	Fc1cnc(Br)cn1	Fc1cnc(Br)[c]n1 + [H]	110.1
cyano	N#Cc1cnc(F)cn1	N#Cc1[c]nc(F)cn1 + [H]	110.2
methoxycarbonyl	COC(=O)c1cnc(F)cn1	COC(=O)c1[c]nc(F)cn1 + [H]	110.5
nitro	O=[N+]([O-])c1cnc(F)cn1	O=[N+]([O-])c1[c]nc(F)cn1 + [H]	111.0
carbamoyl	NC(=O)c1cnc(F)cn1	NC(=O)c1[c]nc(F)cn1 + [H]	111.3
methylsulfonyl	CS(=O)(=O)c1cnc(F)cn1	CS(=O)(=O)c1[c]nc(F)cn1 + [H]	111.6